## Computed geometry (gas phase, Å, at the energy minimum)

### O=C(O)CCOCOCc1ccc([N+](=O)[O-])cc1, C11H13NO6

Rotational constants (GHz): 0.886, 0.144, 0.133

31
O=C(O)CCOCOCc1ccc([N+](=O)[O-])cc1 C11H13NO6
H 1.0482 -0.5516 1.8735
O -4.7279 -2.5736 0.2217
H 3.1801 3.5962 0.2220
H 1.0893 -1.4920 -0.2681
H -2.0710 -1.5564 -2.5613
C 1.8212 0.4731 0.1575
C 2.7177 2.6825 0.5598
H 1.5991 1.3007 3.4544
H 2.6322 1.7485 -1.3649
C 2.4151 2.5228 1.9054
O 0.5783 -0.2156 -1.8188
C 1.4901 -0.6329 -0.8098
C 1.5248 0.3495 1.5118
C -2.7206 -2.8694 -0.9925
O 3.2658 4.6131 2.3747
H -0.7919 -2.5999 -1.9091
O -4.3990 -1.2291 -1.5387
H -5.5463 -2.0613 0.2370
H 2.3834 -0.9455 -1.3471
H -2.9325 -3.7433 -1.6116
C 2.4151 1.6473 -0.3103
H -0.6293 0.8625 -0.5341
C -0.6926 0.1017 -1.3129
C -1.6717 -2.0079 -1.6501
H -1.2593 0.4668 -2.1702
C 1.8226 1.3751 2.4022
O 2.4478 3.4564 4.0132
O -1.3300 -0.9891 -0.7214
H -2.3794 -3.2275 -0.0238
N 2.7337 3.6141 2.8356
C -4.0131 -2.1153 -0.8240

### CP(C)C/C(O)=C/C1CC1, C8H15OP

Rotational constants (GHz): 1.873, 0.652, 0.612

25
CP(C)C/C(O)=C/C1CC1 C8H15OP
H -1.9945 2.2420 1.7244
H -1.2231 -1.6371 0.1856
O 1.9277 -0.5491 0.1415
C 0.6765 -0.8842 0.5732
H 0.5384 0.5326 -2.1102
C -0.2691 -1.3666 -0.2466
C 0.3985 -0.4305 -2.5804
C 0.9953 2.1365 1.3838
H -1.2828 -1.5037 -3.5578
H 1.4354 -0.8289 2.5461
H -1.7886 -0.3238 -2.2622
H 0.7027 3.1773 1.5221
H -1.5346 0.9651 0.5763
H 1.9531 -0.6902 -0.8115
H 2.0494 2.0408 1.6381
P -0.0186 1.1041 2.5124
H -2.3527 0.5583 2.1009
H 1.0717 -0.6477 -3.3961
C -1.0084 -0.9443 -2.6771
H 0.3086 -2.5546 -1.9957
C -0.0605 -1.5791 -1.7004
C -1.6247 1.2208 1.6330
H -0.2608 -1.2821 2.4373
C 0.5003 -0.6185 2.0260
H 0.8607 1.8628 0.3375

### C=CN[C@@H](C=C)N(C)C, C7H14N2

Rotational constants (GHz): 1.769, 1.385, 0.920

23
C=CN[C@@H](C=C)N(C)C C7H14N2
C -0.5868 -2.0410 -0.1457
H 1.9194 0.6543 2.3903
H 1.8826 -1.5370 -0.4954
H 1.0067 1.6038 1.2049
H 0.1624 0.7616 2.5197
H -0.1815 0.2767 -1.4795
H -1.6541 -1.6269 -1.9137
H -1.6135 3.6001 -0.7822
N 0.8721 -0.5216 1.0316
C -1.2167 1.5936 -0.3288
C -1.2070 -2.3750 -1.2749
H -1.7272 1.6357 0.6262
H -1.2915 -3.4102 -1.5712
H -1.1705 -0.4867 1.1742
C -0.4326 -0.6379 0.3808
C 0.9933 0.6939 1.8183
H -0.6391 2.6740 -2.0570
N -0.7435 0.3346 -0.6454
C -1.1445 2.6843 -1.1012
H 2.0398 0.2310 -0.5894
H 2.9120 -0.6756 0.6520
H -0.1576 -2.8043 0.4913
C 1.9777 -0.6276 0.0953

### C#CCc1ccc(N(C)C)s1, C9H11NS

Rotational constants (GHz): 2.862, 0.492, 0.427

22
C#CCc1ccc(N(C)C)s1 C9H11NS
H 1.1568 -0.4160 3.1332
C 2.0747 -2.1261 1.0866
N 1.8744 -0.6890 1.1518
H 0.0266 1.4135 1.6793
H 1.2667 -2.6832 1.5767
H 2.0799 0.9344 2.4437
C -1.7544 0.2259 -2.5693
H -1.7410 1.9070 -0.2023
H -2.2180 -0.7584 -2.6662
H 2.1369 -2.4476 0.0491
C 2.0055 -0.1497 2.4900
C -0.0419 0.8518 0.7624
C -2.8029 1.2428 -2.5791
H -1.1257 0.3610 -3.4520
C 0.7806 -0.1973 0.4493
H 2.9192 -0.5383 2.9332
H 3.0172 -2.3691 1.5719
C -3.6662 2.0829 -2.5827
H -4.4295 2.8205 -2.5935
C -0.9163 0.2814 -1.3226
C -1.0018 1.1224 -0.2601
S 0.3591 -0.8689 -1.0993